Electron affinities of radicals, computed (gas phase, 298.15 K, ±0.03 eV)

radical: anion; electron affinity (eV)
- [CH2]C(=O)NCCc1cccc(C(=O)O)c1: [CH2-]C(=O)NCCc1cccc(C(=O)O)c1; 1.798
- [CH2]C(=O)NCCc1cccc(-c2ccccc2)c1: [CH2-]C(=O)NCCc1cccc(-c2ccccc2)c1; 1.829
- CC(=O)[N]CCc1cccc(-c2ccccc2)c1: CC(=O)[N-]CCc1cccc(-c2ccccc2)c1; 2.906
- CC(=O)[N]CCc1cccc(C(=O)O)c1: CC(=O)[N-]CCc1cccc(C(=O)O)c1; 2.958
- CC(=O)NCCc1cccc(C([O])=O)c1: CC(=O)NCCc1cccc(C(=O)[O-])c1; 3.871